Tautomers (computed, gas phase, 298.15 K, ±0.3 kcal/mol):

tautomer A           tautomer B           ΔH (A to B) (kcal/mol)  ΔG (A to B) (kcal/mol)
NC(S)=NBr            NC(=S)NBr            -3.2                    -3.0
N=C(S)NBr            NC(=S)NBr            -13.3                   -13.3
NC(S)=NC(=O)O        NC(=S)NC(=O)O        -12.0                   -11.5
N=C(S)NC(=O)O        NC(=S)NC(=O)O        -12.9                   -12.1
NC(=S)N=C(O)O        NC(=S)NC(=O)O        -11.0                   -11.3
N=C(S)N=C(O)O        NC(=S)NC(=O)O        -20.9                   -21.1
N=C(S)NC(F)(F)F      NC(=S)NC(F)(F)F      -12.5                   -12.0
NC(S)=NC(F)(F)F      NC(=S)NC(F)(F)F      -6.3                    -6.2
NC(S)=NC1CC1         NC(=S)NC1CC1         -11.6                   -11.5
N=C(S)NC1CC1         NC(=S)NC1CC1         -12.8                   -12.5
N=C(S)NC1CCC1        NC(=S)NC1CCC1        -10.8                   -10.7
NC(S)=NC1CCC1        NC(=S)NC1CCC1        -10.9                   -11.0
NC(S)=NC1CO1         NC(=S)NC1CO1         -9.1                    -9.1
N=C(S)NC1CO1         NC(=S)NC1CO1         -12.3                   -12.1
NC(S)=NCC(=O)O       NC(=S)NCC(=O)O       -12.1                   -12.6
N=C(S)NCC(=O)O       NC(=S)NCC(=O)O       -11.1                   -11.8
N=C(S)NC=C(O)O       NC(=S)NCC(=O)O       -30.4                   -31.2
NC(S)=NC=C(O)O       NC(=S)NCC(=O)O       -30.0                   -29.8
N=C(S)NCCO           NC(=S)NCCO           -11.3                   -10.5
NC(S)=NCCO           NC(=S)NCCO           -10.8                   -10.4
N=C(S)NCCl           NC(=S)NCCl           -12.0                   -11.6
NC(S)=NCCl           NC(=S)NCCl           -9.9                    -9.9
N=C(S)NCF            NC(=S)NCF            -11.8                   -11.4
NC(S)=NCF            NC(=S)NCF            -11.4                   -11.4
N=C(S)NCO            NC(=S)NCO            -10.7                   -10.6
NC(S)=NCO            NC(=S)NCO            -13.1                   -13.0
NC(S)=N[N+](=O)[O-]  NC(=S)N[N+](=O)[O-]  -5.8                    -5.6
N=C(S)N[N+](=O)[O-]  NC(=S)N[N+](=O)[O-]  -14.4                   -14.4